Conformers of C[C@H]1CC[C@H](F)C[C@@H]1[N+](=O)[O-] (calculated, gas phase, atoms numbered as in the SMILES, hydrogens last, ±0.1 kcal/mol)

| conformer | shape | relative energy (kcal/mol) |
| --- | --- | --- |
| 1 | C7-C8-N9-O10 115°; C1 on C2 equatorial; F6 on C5 equatorial; N9 on C8 equatorial | 0.00 |
| 2 | C7-C8-N9-O10 54°; C1 on C2 axial; F6 on C5 axial; N9 on C8 axial | 2.95 |
| 3 | C7-C8-N9-O10 -59° | 5.05 |